**Electron affinities of radicals (calculated, isolated molecules, 298.15 K, ±0.02 eV)**

radical: anion | electron affinity (eV)
COC(=O)C1=N[N]C(C=O)=C1: COC(=O)c1cc(C=O)[n-]n1 | 4.200